Computed electron affinities of radicals (isolated molecules, 298.15 K, ±0.7 kcal/mol):

{"radical": "[O]C(=CC(=O)Cc1ccc([N+](=O)[O-])cc1)C1CC1", "anion": "O=C(C=C([O-])C1CC1)Cc1ccc([N+](=O)[O-])cc1", "electron_affinity_kcal_per_mol": 75.1}
{"radical": "O=C([CH]c1ccc([N+](=O)[O-])cc1)C=C(O)C1CC1", "anion": "O=C(C=C(O)C1CC1)[CH-]c1ccc([N+](=O)[O-])cc1", "electron_affinity_kcal_per_mol": 72.3}